**Enthalpies of homolysis (computed, gas phase, 298.15 K, some bonds left out, from a machine-learned potential, ±0.02 eV)**

C#Cn1nnc(Br)n1

bond: radicals formed | enthalpy of homolysis (eV)
C-Br: C#Cn1n[c]nn1 + bromine atom ([Br]) | 3.723
C-N: [C]#C + BrC1=N[N]N=N1 | 5.069
C-H: [C]#Cn1nnc(Br)n1 + hydrogen atom ([H]) | 5.718

CSN1CCN(F)CC1

C-S: methyl radical ([CH3]) + FN1CCN([S])CC1 | 2.557
N-S: C[S] + FN1CC[N]CC1 | 2.682
F-N: CSN1CC[N]CC1 + fluorine atom ([F]) | 3.121
C-H: CSN1[CH]CN(F)CC1 + hydrogen atom ([H]) | 4.068
C-H: [CH2]SN1CCN(F)CC1 + hydrogen atom ([H]) | 4.090

c1occ2c1CCS2

C-H: [CH]1CSc2cocc21 + hydrogen atom ([H]) | 3.787
C-H: [CH]1Cc2cocc2S1 + hydrogen atom ([H]) | 3.972
C-H: [c]1occ2c1CCS2 + hydrogen atom ([H]) | 5.178
C-H: [c]1occ2c1SCC2 + hydrogen atom ([H]) | 5.230

Cc1coc(C#N)n1

C-H: [CH2]c1coc(C#N)n1 + hydrogen atom ([H]) | 4.003
C-C: methyl radical ([CH3]) + N#Cc1n[c]co1 | 4.902
C-H: Cc1[c]oc(C#N)n1 + hydrogen atom ([H]) | 5.287
C-C: Cc1co[c]n1 + [C]#N | 5.788

C#CCC(O)CN(C)C

C-C: C#C[CH2] + CN(C)C[CH]O | 3.252
C-N: C#CCC(O)C[N]C + methyl radical ([CH3]) | 3.396
C-C: C#CC[CH]O + [CH2]N(C)C | 3.514
C-N: C#CCC([CH2])O + C[N]C | 3.558
C-H: C#C[CH]C(O)CN(C)C + hydrogen atom ([H]) | 3.914
C-H: C#CC[C](O)CN(C)C + hydrogen atom ([H]) | 4.054
C-H: C#CCC(O)CN([CH2])C + hydrogen atom ([H]) | 4.055
C-H: C#CCC(O)[CH]N(C)C + hydrogen atom ([H]) | 4.097
C-O: C#CC[CH]CN(C)C + hydroxyl radical ([OH]) | 4.271
O-H: C#CCC([O])CN(C)C + hydrogen atom ([H]) | 4.549
C-C: [C]#C + [CH2]C(O)CN(C)C | 5.484
C-H: [C]#CCC(O)CN(C)C + hydrogen atom ([H]) | 5.779

COC(=O)CS(C)(=O)=O

C-S: [CH2]C(=O)OC + C[S](=O)=O | 2.852
C-S: COC(=O)C[S](=O)=O + methyl radical ([CH3]) | 3.212
C-O: methyl radical ([CH3]) + CS(=O)(=O)CC([O])=O | 3.938
C-C: CO[C]=O + [CH2]S(C)(=O)=O | 4.081
C-H: COC(=O)[CH]S(C)(=O)=O + hydrogen atom ([H]) | 4.337
C-H: [CH2]OC(=O)CS(C)(=O)=O + hydrogen atom ([H]) | 4.348
C-O: methoxy radical (C[O]) + CS(=O)(=O)C[C]=O | 4.431
C-H: [CH2]S(=O)(=O)CC(=O)OC + hydrogen atom ([H]) | 4.538

C=CCC(=O)NCF

C-C: allyl radical ([CH2]C=C) + O=[C]NCF | 3.216
C-H: C=C[CH]C(=O)NCF + hydrogen atom ([H]) | 3.572
C-N: C=CC[C]=O + [NH]CF | 4.174
C-C: vinyl radical ([CH]=C) + [CH2]C(=O)NCF | 4.217
C-H: C=CCC(=O)N[CH]F + hydrogen atom ([H]) | 4.279
C-N: C=CCC([NH])=O + [CH2]F | 4.440
C-H: C=[C]CC(=O)NCF + hydrogen atom ([H]) | 4.694
C-F: [CH2]NC(=O)CC=C + fluorine atom ([F]) | 4.728
N-H: C=CCC(=O)[N]CF + hydrogen atom ([H]) | 4.797
C-H: [CH]=CCC(=O)NCF + hydrogen atom ([H]) | 4.852

C=CCOCNC(C)=O

C-O: allyl radical ([CH2]C=C) + CC(=O)NC[O] | 3.119
C-H: C=C[CH]OCNC(C)=O + hydrogen atom ([H]) | 3.522
C-O: C=CC[O] + [CH2]NC(C)=O | 3.631
C-C: C=CCOCN[C]=O + methyl radical ([CH3]) | 3.828
C-H: C=CCO[CH]NC(C)=O + hydrogen atom ([H]) | 4.156
C-N: [CH2]OCC=C + CC([NH])=O | 4.195
C-N: C=CCOC[NH] + acetyl radical (C[C]=O) | 4.234
C-H: [CH2]C(=O)NCOCC=C + hydrogen atom ([H]) | 4.268
C-C: vinyl radical ([CH]=C) + [CH2]OCNC(C)=O | 4.307
C-H: C=[C]COCNC(C)=O + hydrogen atom ([H]) | 4.731
N-H: C=CCOC[N]C(C)=O + hydrogen atom ([H]) | 4.745
C-H: [CH]=CCOCNC(C)=O + hydrogen atom ([H]) | 4.818